## Computed bonds broken and formed (gas phase, 298.15 K, bond dissociation enthalpies in kcal/mol, ±0.6 kcal/mol)

CCc1cccc(CCC2CC2)c1 + hydrogen chloride (Cl) → ClCCC1CC1 + ethylbenzene (CCc1ccccc1); broken C-C in CCc1cccc(CCC2CC2)c1 103.0, Cl-H in hydrogen chloride (Cl) 103.0; formed C-Cl in ClCCC1CC1 85.2, C-H in ethylbenzene (CCc1ccccc1) 112.4; ΔH 206.0 - 197.6 = 8.4 kcal/mol

CCc1cccc(CCCN)c1 + ammonia (N) → NCCN + CCc1cccc(C)c1; broken C-C in CCc1cccc(CCCN)c1 78.1, N-H in ammonia (N) 107.2; formed C-N in NCCN 86.7, C-H in CCc1cccc(C)c1 89.5; ΔH 185.3 - 176.2 = 9.1 kcal/mol

CCc1cccc(CCCc2ccccc2)c1 + chlorine (ClCl) → chlorobenzene (Clc1ccccc1) + CCc1cccc(CCCCl)c1; broken C-C in CCc1cccc(CCCc2ccccc2)c1 103.9, Cl-Cl in chlorine (ClCl) 57.8; formed C-Cl in chlorobenzene (Clc1ccccc1) 96.9, C-Cl in CCc1cccc(CCCCl)c1 86.1; ΔH 161.7 - 183.0 = -21.3 kcal/mol

CCc1cccc(CCCl)c1 + water (O) → Oc1cccc(CCCl)c1 + ethane (CC); broken C-C in CCc1cccc(CCCl)c1 102.3, O-H in water (O) 118.6; formed C-O in Oc1cccc(CCCl)c1 111.5, C-H in ethane (CC) 101.0; ΔH 220.9 - 212.5 = 8.4 kcal/mol

CCc1cccc(CCOC(C)=O)c1 + hydrogen chloride (Cl) → CC(=O)OCCCl + ethylbenzene (CCc1ccccc1); broken C-C in CCc1cccc(CCOC(C)=O)c1 104.0, Cl-H in hydrogen chloride (Cl) 103.0; formed C-Cl in CC(=O)OCCCl 84.7, C-H in ethylbenzene (CCc1ccccc1) 112.4; ΔH 207.0 - 197.1 = 9.9 kcal/mol

CCc1cccc(CCSC)c1 + hydrogen bromide (Br) → CSCCc1cccc(C(C)Br)c1 + hydrogen ([H][H]); broken C-H in CCc1cccc(CCSC)c1 87.8, Br-H in hydrogen bromide (Br) 87.2; formed C-Br in CSCCc1cccc(C(C)Br)c1 59.6, H-H in hydrogen ([H][H]) 104.1; ΔH 175.0 - 163.7 = 11.3 kcal/mol